## Conformers, computed (isolated molecules, atoms numbered as in the SMILES, hydrogens last, from a machine-learned potential, ±0.4 kJ/mol)

### COC[P@@]([C@@H](F)[N+](=O)[O-])[C@@]1(S(N)(=O)=O)CCSC1

{"conformer": "1", "shape": "C1-O2-C3-P4 -178°; O2-C3-P4-C5 -29°; C3-P4-C5-F6 -157°; P4-C5-N7-O8 142°; C3-P4-C10-S11 -30°; hydrogen bond N12-H···O2 2.01 Å", "energy_above_the_lowest_kj_per_mol": 0.00}
{"conformer": "2", "shape": "C1-O2-C3-P4 -170°; O2-C3-P4-C5 -24°; C3-P4-C5-F6 160°; P4-C5-N7-O8 38°; C3-P4-C10-S11 -44°", "energy_above_the_lowest_kj_per_mol": 2.97}
{"conformer": "3", "shape": "C1-O2-C3-P4 176°; O2-C3-P4-C5 -174°; C3-P4-C5-F6 171°; P4-C5-N7-O8 -97°; C3-P4-C10-S11 -46°", "energy_above_the_lowest_kj_per_mol": 3.38}
{"conformer": "4", "shape": "C1-O2-C3-P4 -173°; O2-C3-P4-C5 -22°; C3-P4-C5-F6 -175°; P4-C5-N7-O8 167°; C3-P4-C10-S11 -38°", "energy_above_the_lowest_kj_per_mol": 3.38}
{"conformer": "5", "shape": "C1-O2-C3-P4 -176°; O2-C3-P4-C5 164°; C3-P4-C5-F6 -120°; P4-C5-N7-O8 77°; C3-P4-C10-S11 -71°; hydrogen bond N12-H···O8 2.07 Å", "energy_above_the_lowest_kj_per_mol": 4.07}

### COC[P@@]([C@@H](F)[N+](=O)[O-])[C@]1(S(N)(=O)=O)CCSC1

{"conformer": "1", "shape": "C1-O2-C3-P4 171°; O2-C3-P4-C5 -175°; C3-P4-C5-F6 156°; P4-C5-N7-O8 67°; C3-P4-C10-S11 -43°", "energy_above_the_lowest_kj_per_mol": 0.00}
{"conformer": "2", "shape": "C1-O2-C3-P4 164°; O2-C3-P4-C5 -21°; C3-P4-C5-F6 -169°; P4-C5-N7-O8 159°; C3-P4-C10-S11 90°", "energy_above_the_lowest_kj_per_mol": 1.43}
{"conformer": "3", "shape": "C1-O2-C3-P4 167°; O2-C3-P4-C5 -31°; C3-P4-C5-F6 -164°; P4-C5-N7-O8 147°; C3-P4-C10-S11 95°", "energy_above_the_lowest_kj_per_mol": 3.70}
{"conformer": "4", "shape": "C1-O2-C3-P4 162°; O2-C3-P4-C5 -47°; C3-P4-C5-F6 -176°; P4-C5-N7-O8 -84°; C3-P4-C10-S11 96°", "energy_above_the_lowest_kj_per_mol": 3.98}
{"conformer": "5", "shape": "C1-O2-C3-P4 -179°; O2-C3-P4-C5 60°; C3-P4-C5-F6 44°; P4-C5-N7-O8 -150°; C3-P4-C10-S11 -63°", "energy_above_the_lowest_kj_per_mol": 6.89}

### COC[P@@]([C@H](F)[N+](=O)[O-])[C@@]1(S(N)(=O)=O)CCSC1

{"conformer": "1", "shape": "C1-O2-C3-P4 -163°; O2-C3-P4-C5 90°; C3-P4-C5-F6 52°; P4-C5-N7-O8 107°; C3-P4-C10-S11 -175°", "energy_above_the_lowest_kj_per_mol": 0.00}
{"conformer": "2", "shape": "C1-O2-C3-P4 -169°; O2-C3-P4-C5 168°; C3-P4-C5-F6 28°; P4-C5-N7-O8 94°; C3-P4-C10-S11 71°; hydrogen bond N12-H···O2 2.04 Å", "energy_above_the_lowest_kj_per_mol": 0.19}
{"conformer": "3", "shape": "C1-O2-C3-P4 -177°; O2-C3-P4-C5 171°; C3-P4-C5-F6 21°; P4-C5-N7-O8 -85°; C3-P4-C10-S11 -61°", "energy_above_the_lowest_kj_per_mol": 2.59}
{"conformer": "4", "shape": "C1-O2-C3-P4 -177°; O2-C3-P4-C5 -57°; C3-P4-C5-F6 -61°; P4-C5-N7-O8 74°; C3-P4-C10-S11 158°", "energy_above_the_lowest_kj_per_mol": 9.27}

### COC[P@@]([C@H](F)[N+](=O)[O-])[C@]1(S(N)(=O)=O)CCSC1

{"conformer": "1", "shape": "C1-O2-C3-P4 -172°; O2-C3-P4-C5 -37°; C3-P4-C5-F6 -57°; P4-C5-N7-O8 70°; C3-P4-C10-S11 -29°; hydrogen bond N12-H···O2 2.04 Å", "energy_above_the_lowest_kj_per_mol": 0.00}
{"conformer": "2", "shape": "C1-O2-C3-P4 -74°; O2-C3-P4-C5 169°; C3-P4-C5-F6 28°; P4-C5-N7-O8 92°; C3-P4-C10-S11 -59°", "energy_above_the_lowest_kj_per_mol": 0.10}
{"conformer": "3", "shape": "C1-O2-C3-P4 -161°; O2-C3-P4-C5 -168°; C3-P4-C5-F6 -22°; P4-C5-N7-O8 -70°; C3-P4-C10-S11 -36°; hydrogen bond N12-H···O2 1.95 Å", "energy_above_the_lowest_kj_per_mol": 0.56}
{"conformer": "4", "shape": "C1-O2-C3-P4 -158°; O2-C3-P4-C5 68°; C3-P4-C5-F6 29°; P4-C5-N7-O8 -60°; C3-P4-C10-S11 -172°", "energy_above_the_lowest_kj_per_mol": 2.06}
{"conformer": "5", "shape": "C1-O2-C3-P4 177°; O2-C3-P4-C5 -71°; C3-P4-C5-F6 35°; P4-C5-N7-O8 97°; C3-P4-C10-S11 173°", "energy_above_the_lowest_kj_per_mol": 3.28}

### COC[P@@](C)C(F)(F)n1nccc1C#C[C@@H]1[C@H](C)[C@@H]1S(N)(=O)=O

{"conformer": "1", "shape": "C1-O2-C3-P4 -180°; O2-C3-P4-C5 -35°; C3-P4-C6-F7 -55°; P4-C6-N9-N10 2°; C17-C19-S20-N21 -143°", "energy_above_the_lowest_kj_per_mol": 0.00}
{"conformer": "2", "shape": "C1-O2-C3-P4 -178°; O2-C3-P4-C5 -40°; C3-P4-C6-F7 52°; P4-C6-N9-N10 97°; C17-C19-S20-N21 -34°", "energy_above_the_lowest_kj_per_mol": 3.46}
{"conformer": "3", "shape": "C1-O2-C3-P4 -74°; O2-C3-P4-C5 -179°; C3-P4-C6-F7 76°; P4-C6-N9-N10 99°; C17-C19-S20-N21 -145°", "energy_above_the_lowest_kj_per_mol": 6.10}
{"conformer": "4", "shape": "C1-O2-C3-P4 -173°; O2-C3-P4-C5 -28°; C3-P4-C6-F7 -163°; P4-C6-N9-N10 84°; C17-C19-S20-N21 83°", "energy_above_the_lowest_kj_per_mol": 13.39}
{"conformer": "5", "shape": "C1-O2-C3-P4 83°; O2-C3-P4-C5 91°; C3-P4-C6-F7 -45°; P4-C6-N9-N10 69°; C17-C19-S20-N21 88°", "energy_above_the_lowest_kj_per_mol": 13.43}

### COC[P@@](C)[C@]1(C#N)CCCN1

{"conformer": "1", "shape": "C1-O2-C3-P4 177°; O2-C3-P4-C5 -162°; C3-P4-C6-C7 -43°", "energy_above_the_lowest_kj_per_mol": 0.00}
{"conformer": "2", "shape": "C1-O2-C3-P4 -80°; O2-C3-P4-C5 -178°; C3-P4-C6-C7 -54°; hydrogen bond N12-H···O2 2.24 Å", "energy_above_the_lowest_kj_per_mol": 5.17}
{"conformer": "3", "shape": "C1-O2-C3-P4 -177°; O2-C3-P4-C5 180°; C3-P4-C6-C7 -170°", "energy_above_the_lowest_kj_per_mol": 8.40}
{"conformer": "4", "shape": "C1-O2-C3-P4 180°; O2-C3-P4-C5 75°; C3-P4-C6-C7 -46°", "energy_above_the_lowest_kj_per_mol": 8.87}
{"conformer": "5", "shape": "C1-O2-C3-P4 175°; O2-C3-P4-C5 -50°; C3-P4-C6-C7 -178°; hydrogen bond N12-H···O2 2.05 Å", "energy_above_the_lowest_kj_per_mol": 10.91}